Electron affinities of radicals (computed, isolated molecules, 298.15 K, ±2 kJ/mol)

radical: anion; electron affinity (kJ/mol)
C=CC1=N[N]C(c2ccc(Cl)cc2)=C1: C=Cc1cc(-c2ccc(Cl)cc2)[n-]n1; 296.5
C=CC1=N[N]C(c2ccccc2)=C1: C=Cc1cc(-c2ccccc2)[n-]n1; 281.5
C=CC1=N[N]C(Br)=C1: C=Cc1cc(Br)[n-]n1; 307.6